**Conformers of O=C(Nc1nccnn1)[C@@]12CC[C@@H](OC(F)(F)F)[C@@H]1CNC2, computed (gas phase, atoms numbered as in the SMILES, hydrogens last, from a machine-learned potential, ±0.4 kJ/mol)**

| conformer | shape | relative energy (kJ/mol) |
| --- | --- | --- |
| 1 | O1-C2-N3-C4 3°; C2-N3-C4-N5 -27°; O1-C2-C10-C11 130°; C12-C13-O14-C15 -147°; C13-O14-C15-F16 63°; hydrogen bond N3-H···O14 2.26 Å | 0.00 |
| 2 | O1-C2-N3-C4 -1°; C2-N3-C4-N5 179°; O1-C2-C10-C11 -4°; C12-C13-O14-C15 -96°; C13-O14-C15-F16 176°; hydrogen bond N3-H···N21 2.01 Å | 3.78 |
| 3 | O1-C2-N3-C4 -1°; C2-N3-C4-N5 -171°; O1-C2-C10-C11 111°; C12-C13-O14-C15 -144°; C13-O14-C15-F16 -57°; hydrogen bond N3-H···O14 2.09 Å | 6.39 |
| 4 | O1-C2-N3-C4 2°; C2-N3-C4-N5 -22°; O1-C2-C10-C11 -108°; C12-C13-O14-C15 -98°; C13-O14-C15-F16 -65° | 6.56 |
| 5 | O1-C2-N3-C4 -2°; C2-N3-C4-N5 1°; O1-C2-C10-C11 10°; C12-C13-O14-C15 -99°; C13-O14-C15-F16 55° | 7.88 |